# Proton affinities, computed (gas phase, 298.15 K, from a machine-learned potential, ±0.5 kcal/mol)

## Cc1nc(S)cc([N+](=O)[O-])n1

ion formed,atom,proton affinity (kcal/mol)
Cc1nc(S)cc([N+](=O)[O-])[nH+]1,N,209.8
Cc1nc([N+](=O)[O-])cc(S)[nH+]1,N,204.3
Cc1nc([SH2+])cc([N+](=O)[O-])n1,S,170.5

## Clc1cc(-c2ccccc2)ncn1

ion formed,atom,proton affinity (kcal/mol)
Clc1cc(-c2ccccc2)[nH+]cn1,N,217.0
Clc1cc(-c2ccccc2)nc[nH+]1,N,215.6